## Reaction enthalpies from bond strengths (calculated, isolated molecules, 298.15 K, bond dissociation enthalpies in kcal/mol, ±0.4 kcal/mol)

CCC(=O)CCOC + S (hydrogen sulfide) → COCCC(=O)S + CC (ethane): ΔH -0.4 kcal/mol
  broken: C-C in CCC(=O)CCOC 84.4, S-H in S (hydrogen sulfide) 90.9
  formed: C-S in COCCC(=O)S 74.7, C-H in CC (ethane) 101.0

C#CC(C)=S + Br (hydrogen bromide) → C#CC(=S)CBr + [H][H] (hydrogen): ΔH 16.9 kcal/mol
  broken: C-H in C#CC(C)=S 84.4, Br-H in Br (hydrogen bromide) 87.2
  formed: C-Br in C#CC(=S)CBr 50.6, H-H in [H][H] (hydrogen) 104.1